Computed conformers (isolated molecules, atoms numbered as in the SMILES, hydrogens last, ±0.1 kcal/mol):

C[C@@H](CO)[C@H]1CCCC[C@H]1OCn1cnnn1:

conformer  shape                                                                                                                                                                     ΔE (kcal/mol)
1          C1-C2-C3-O4 -65°; C2-C3-O4-H24 71°; C1-C2-C5-C6 177°; C9-C10-O11-C12 -82°; C10-O11-C12-N13 -78°; C2 on C5 equatorial; O11 on C10 axial                                    0.00
2          C1-C2-C3-O4 67°; C2-C3-O4-H24 77°; C1-C2-C5-C6 68°; C9-C10-O11-C12 -74°; C10-O11-C12-N13 -68°; C2 on C5 axial; O11 on C10 equatorial; hydrogen bond O4-H···O11 2.00 Å     0.46
3          C1-C2-C3-O4 -71°; C2-C3-O4-H24 169°; C1-C2-C5-C6 40°; C9-C10-O11-C12 -106°; C10-O11-C12-N13 66°; C2 on C5 equatorial; O11 on C10 axial                                    1.94
4          C1-C2-C3-O4 -156°; C2-C3-O4-H24 -78°; C1-C2-C5-C6 61°; C9-C10-O11-C12 -87°; C10-O11-C12-N13 -74°; C2 on C5 axial; O11 on C10 equatorial; hydrogen bond O4-H···O11 1.86 Å  2.72
5          C1-C2-C3-O4 -173°; C2-C3-O4-H24 71°; C1-C2-C5-C6 -41°; C9-C10-O11-C12 -77°; C10-O11-C12-N13 -180°; C2 on C5 equatorial; O11 on C10 axial                                  3.59

Fc1cccc(/C=C/Cc2ccccc2)c1:

conformer  shape                                                      ΔE (kcal/mol)
1          C5-C6-C7-C8 167°; C7-C8-C9-C10 1°; C8-C9-C10-C11 91°       0.00
2          C5-C6-C7-C8 -171°; C7-C8-C9-C10 120°; C8-C9-C10-C11 118°   0.13
3          C5-C6-C7-C8 -14°; C7-C8-C9-C10 -119°; C8-C9-C10-C11 -121°  0.25
4          C5-C6-C7-C8 10°; C7-C8-C9-C10 -117°; C8-C9-C10-C11 -125°   0.29
5          C5-C6-C7-C8 13°; C7-C8-C9-C10 120°; C8-C9-C10-C11 -87°     0.48

C#CC(=O)/C=C/[C@@H](O)c1ccc([N+](=O)[O-])cc1:

conformer  shape                                                                                            ΔE (kcal/mol)
1          C2-C3-C5-C6 -1°; C5-C6-C7-O8 122°; C6-C7-O8-H22 -59°; C6-C7-C9-C10 67°; C11-C12-N13-O14 0°       0.00
2          C2-C3-C5-C6 179°; C5-C6-C7-O8 -3°; C6-C7-O8-H22 178°; C6-C7-C9-C10 108°; C11-C12-N13-O14 1°      0.90
3          C2-C3-C5-C6 -178°; C5-C6-C7-O8 -2°; C6-C7-O8-H22 178°; C6-C7-C9-C10 107°; C11-C12-N13-O14 0°     0.91
4          C2-C3-C5-C6 -178°; C5-C6-C7-O8 124°; C6-C7-O8-H22 -54°; C6-C7-C9-C10 88°; C11-C12-N13-O14 -179°  1.58